Conformers of CC(C)C=C=CCCc1ccccc1, computed (gas phase, atoms numbered as in the SMILES, hydrogens last, ±0.1 kcal/mol)

conformer	shape	energy above the lowest (kcal/mol)
1	C1-C2-C4-C5 -3°; C5-C6-C7-C8 120°; C6-C7-C8-C9 -66°; C7-C8-C9-C10 109°	0.00
2	C1-C2-C4-C5 123°; C5-C6-C7-C8 106°; C6-C7-C8-C9 59°; C7-C8-C9-C10 82°	1.06
3	C1-C2-C4-C5 3°; C5-C6-C7-C8 108°; C6-C7-C8-C9 59°; C7-C8-C9-C10 78°	1.08
4	C1-C2-C4-C5 124°; C5-C6-C7-C8 114°; C6-C7-C8-C9 179°; C7-C8-C9-C10 -96°	1.30
5	C1-C2-C4-C5 -119°; C5-C6-C7-C8 108°; C6-C7-C8-C9 177°; C7-C8-C9-C10 -96°	1.76